Conformers of CC(C)(C)[C@@H]1C[C@H]1/C=C\c1ccc(Cl)cc1 (computed, gas phase, atoms numbered as in the SMILES, hydrogens last, machine-learned potential, ±0.4 kJ/mol):

conformer: shape | energy above the lowest (kJ/mol)
1: C1-C2-C5-C6 41°; C6-C7-C8-C9 -153°; C8-C9-C10-C11 -40° | 0.00
2: C1-C2-C5-C6 153°; C6-C7-C8-C9 -139°; C8-C9-C10-C11 41° | 0.67
3: C1-C2-C5-C6 38°; C6-C7-C8-C9 -46°; C8-C9-C10-C11 -32° | 7.82